Electron affinities of radicals (computed, isolated molecules, 298.15 K, ±0.6 kcal/mol)

radical	anion	electron affinity (kcal/mol)
[CH2]C(=O)Oc1ccc2cc([N+](=O)[O-])oc2c1	[CH2-]C(=O)Oc1ccc2cc([N+](=O)[O-])oc2c1	61.3